A distorted molecule: calculated positions (Å) and forces (eV/Å, ±0.009); atoms in the order of the SMILES, hydrogens last

# C#C/C=C/C(=O)CO

Energy above the relaxed shape: 1.227 eV

14
positions, forces
C -3.104 -1.307 2.081 -0.806 -0.516 0.778
C -2.365 -0.970 1.188 1.904 0.268 -0.996
C -1.350 -0.640 0.154 -1.641 0.124 0.374
C -0.143 -0.058 0.375 -4.144 -2.025 -7.319
C 0.653 0.303 -0.819 2.328 -0.485 3.337
O 0.361 0.066 -1.942 -0.466 0.117 -2.135
C 2.076 0.879 -0.421 -2.371 1.125 -2.173
O 2.772 1.139 -1.621 -2.555 -1.165 -2.114
H -3.778 -1.679 2.860 0.693 0.521 -0.858
H -1.725 -0.801 -0.891 0.737 0.144 1.038
H 0.181 0.154 1.233 2.543 1.610 6.786
H 2.575 0.199 0.239 0.345 -0.316 0.377
H 1.762 1.824 0.079 0.736 -0.394 0.094
H 2.038 0.844 -2.395 2.698 0.990 2.809

Bond to hydrogen, length, relaxed length, force on H away from its neighbour:
C1–H9 1.095 1.061 -1.214
C3–H10 1.122 1.083 -1.234
C4–H11 0.941 1.082 7.423
C7–H12 1.071 1.096 0.594
C7–H13 1.114 1.095 -0.499
O8–H14 1.107 0.966 -4.018